Computed isomers (isolated molecules, 298.15 K, from a machine-learned potential, ±0.2 kcal/mol):

C5H14N2S

| isomer | relative enthalpy (kcal/mol) |
| --- | --- |
| CN(C)[C@H](CN)CS | 2.8 |
| CSCNCN(C)C | 6.7 |
| CN(C)CSCCN | 2.8 |
| CN(C)C[C@H](N)CS | 0.0 |

C16H18NP

| isomer | relative enthalpy (kcal/mol) |
| --- | --- |
| CP(C)c1cccc(/C=C\c2ccc(N)cc2)c1 | 1.6 |
| CP(C)c1cccc(/C=C/c2ccc(N)cc2)c1 | 0.0 |

C6H9NO3S

| isomer | relative enthalpy (kcal/mol) |
| --- | --- |
| O=C1CC[C@H](S)C[C@@H]1[N+](=O)[O-] | 0.1 |
| O=C1CC[C@H](S)C[C@H]1[N+](=O)[O-] | 0.0 |

C9H14O2

| isomer | relative enthalpy (kcal/mol) |
| --- | --- |
| C=CO[C@H](/C=C/O)C1CCC1 | 2.4 |
| C=CO[C@H](/C=C\O)C1CCC1 | 0.0 |